# Calculated conformers (gas phase, atoms numbered as in the SMILES, hydrogens last, ±0.1 kcal/mol)

## O=C(O)C/N=C\c1ccc([N+](=O)[O-])cc1

conformer: shape | energy above the lowest (kcal/mol)
- 1: O1-C2-O3-H16 -179°; O1-C2-C4-N5 172°; C2-C4-N5-C6 -154°; N5-C6-C7-C8 148°; C9-C10-N11-O12 -1°; hydrogen bond O3-H···N5 1.93 Å | 0.00
- 2: O1-C2-O3-H16 1°; O1-C2-C4-N5 38°; C2-C4-N5-C6 -103°; N5-C6-C7-C8 -129°; C9-C10-N11-O12 2° | 0.46

## C#Cc1c(C(=O)O)c(Br)cc(C)c1C(C)C

- 1: C3-C4-C5-O6 88°; C4-C5-O7-H18 -180°; C11-C13-C14-C15 -116° | 0.00
- 2: C3-C4-C5-O6 -90°; C4-C5-O7-H18 -180°; C11-C13-C14-C15 -79° | 0.85
- 3: C3-C4-C5-O6 -96°; C4-C5-O7-H18 -1°; C11-C13-C14-C15 -116° | 3.24
- 4: C3-C4-C5-O6 95°; C4-C5-O7-H18 1°; C11-C13-C14-C15 50° | 4.12

## Cc1ccc(C/C(O)=C\c2ccco2)cc1

- 1: C4-C5-C6-C7 -75°; C5-C6-C7-O8 -53°; C6-C7-O8-H24 22°; C7-C9-C10-C11 178° | 0.00
- 2: C4-C5-C6-C7 -67°; C5-C6-C7-O8 -53°; C6-C7-O8-H24 21°; C7-C9-C10-C11 -180° | 0.02
- 3: C4-C5-C6-C7 -88°; C5-C6-C7-O8 76°; C6-C7-O8-H24 -175°; C7-C9-C10-C11 -176° | 0.36
- 4: C4-C5-C6-C7 112°; C5-C6-C7-O8 -43°; C6-C7-O8-H24 18°; C7-C9-C10-C11 31° | 0.40
- 5: C4-C5-C6-C7 -96°; C5-C6-C7-O8 -79°; C6-C7-O8-H24 175°; C7-C9-C10-C11 -179° | 0.41

## C=CCC#CCCO

- 1: C1-C2-C3-C4 -2°; C5-C6-C7-O8 59°; C6-C7-O8-H18 -57° | 0.00
- 2: C1-C2-C3-C4 -1°; C5-C6-C7-O8 -60°; C6-C7-O8-H18 53° | 0.08
- 3: C1-C2-C3-C4 121°; C5-C6-C7-O8 59°; C6-C7-O8-H18 -55° | 0.64
- 4: C1-C2-C3-C4 125°; C5-C6-C7-O8 60°; C6-C7-O8-H18 -55° | 0.95
- 5: C1-C2-C3-C4 0°; C5-C6-C7-O8 -179°; C6-C7-O8-H18 179° | 1.48

## Cc1ccc(Cl)c2cccc(C(F)F)c12

conformer: shape; energy above the lowest (kcal/mol)
- 1: C10-C11-C12-F13 -16°; 0.00
- 2: C10-C11-C12-F13 -119°; 1.47

## COC(=O)CC(=O)Nc1cccc(S)c1

conformer: shape | energy above the lowest (kcal/mol)
- 1: C1-O2-C3-O4 1°; O2-C3-C5-C6 -138°; C3-C5-C6-O7 150°; C5-C6-N8-C9 -179°; C6-N8-C9-C10 -177°; hydrogen bond N8-H···O4 1.94 Å | 0.00
- 2: C1-O2-C3-O4 0°; O2-C3-C5-C6 175°; C3-C5-C6-O7 -176°; C5-C6-N8-C9 179°; C6-N8-C9-C10 179°; hydrogen bond N8-H···O4 1.87 Å | 0.15
- 3: C1-O2-C3-O4 0°; O2-C3-C5-C6 143°; C3-C5-C6-O7 -153°; C5-C6-N8-C9 178°; C6-N8-C9-C10 -2°; hydrogen bond N8-H···O4 1.92 Å | 0.47
- 4: C1-O2-C3-O4 1°; O2-C3-C5-C6 -166°; C3-C5-C6-O7 170°; C5-C6-N8-C9 -178°; C6-N8-C9-C10 -179°; hydrogen bond N8-H···O4 1.88 Å | 0.52
- 5: C1-O2-C3-O4 0°; O2-C3-C5-C6 -175°; C3-C5-C6-O7 176°; C5-C6-N8-C9 -179°; C6-N8-C9-C10 2°; hydrogen bond N8-H···O4 1.87 Å | 0.72